**Electron affinities of radicals, calculated (isolated molecules, 298.15 K, ±0.5 kcal/mol)**

radical: anion; electron affinity (kcal/mol)
[C]#Cc1cc(-c2ccccc2)ccn1: [C-]#Cc1cc(-c2ccccc2)ccn1; 78.5
[C]#Cc1cc(C(=O)O)ccn1: [C-]#Cc1cc(C(=O)O)ccn1; 83.4
C#Cc1cc(C([O])=O)ccn1: C#Cc1cc(C(=O)[O-])ccn1; 93.7
[C]#Cc1cc(C(C)(C)C)ccn1: [C-]#Cc1cc(C(C)(C)C)ccn1; 76.4